**Calculated reaction enthalpies from bond strengths (isolated molecules, 298.15 K, bond dissociation enthalpies in kJ/mol, machine-learned potential, ±2 kJ/mol)**

N#CCOC(=O)CC=O + F → O=CCF + N#CCOC=O; broken C-C in N#CCOC(=O)CC=O 360.5, F-H in F 570.3; formed C-F in O=CCF 428.0, C-H in N#CCOC=O 420.7; ΔH 930.8 - 848.7 = 82.1 kJ/mol